## Conformers (calculated, isolated molecules, atoms numbered as in the SMILES, hydrogens last, from a machine-learned potential, ±0.4 kJ/mol)

### CC(C)[C@@H]1COC(=O)[C@H]1N

conformer: shape | relative energy (kJ/mol)
1: C1-C2-C4-C5 -58°; C7-C9-N10-H22 -51° | 0.0
2: C1-C2-C4-C5 63°; C7-C9-N10-H22 -59° | 3.4
3: C1-C2-C4-C5 74°; C7-C9-N10-H22 64° | 4.0
4: C1-C2-C4-C5 -71°; C7-C9-N10-H22 -176° | 8.0
5: C1-C2-C4-C5 60°; C7-C9-N10-H22 -176° | 8.1

### CC(C)[C@@H]1COC(=O)[C@@H]1OC(F)(F)F

1: C1-C2-C4-C5 -72°; C7-C9-O10-C11 149°; C9-O10-C11-F12 177° | 0.0
2: C1-C2-C4-C5 179°; C7-C9-O10-C11 97°; C9-O10-C11-F12 -61° | 0.2
3: C1-C2-C4-C5 -169°; C7-C9-O10-C11 138°; C9-O10-C11-F12 176° | 6.0
4: C1-C2-C4-C5 54°; C7-C9-O10-C11 74°; C9-O10-C11-F12 19° | 10.1

### CC(C)[C@@H]1COC(=O)[C@H]1OC(F)(F)F

1: C1-C2-C4-C5 -55°; C7-C9-O10-C11 -101°; C9-O10-C11-F12 -64° | 0.0
2: C1-C2-C4-C5 71°; C7-C9-O10-C11 -106°; C9-O10-C11-F12 177° | 2.7
3: C1-C2-C4-C5 -60°; C7-C9-O10-C11 -77°; C9-O10-C11-F12 107° | 6.0
4: C1-C2-C4-C5 177°; C7-C9-O10-C11 72°; C9-O10-C11-F12 85° | 6.2
5: C1-C2-C4-C5 60°; C7-C9-O10-C11 -71°; C9-O10-C11-F12 78° | 7.9

### C[C@@H]1C(=O)OC[C@@H]1[C@@H]1CO1

1: C6-C7-C8-C9 146° | 0.0
2: C6-C7-C8-C9 29° | 4.7
3: C6-C7-C8-C9 146° | 5.1
4: C6-C7-C8-C9 36° | 8.5
5: C6-C7-C8-C9 -88° | 10.8

### C[C@@H]1C(=O)OC[C@H]1[C@@H]1CO1

1: C6-C7-C8-C9 135° | 0.0
2: C6-C7-C8-C9 -95° | 0.3
3: C6-C7-C8-C9 42° | 4.5

### C[C@@H]1C(=O)OC[C@H]1[C@H]1CO1

1: C6-C7-C8-C9 -145° | 0.0
2: C6-C7-C8-C9 -21° | 0.7
3: C6-C7-C8-C9 88° | 3.8
4: C6-C7-C8-C9 -145° | 4.3
5: C6-C7-C8-C9 -41° | 11.6